**Calculated enthalpies of isomers (isolated molecules, 298.15 K)**

C6H7ClF2O2 (±0.2 kcal/mol)

| isomer | relative enthalpy (kcal/mol) |
| --- | --- |
| O=C1OC[C@H](C(F)F)[C@H]1CCl | 0.0 |
| O=C1OC[C@H](C(F)F)[C@@H]1CCl | 0.9 |

C5H7N3O3 (±0.5 kcal/mol)

| isomer | relative enthalpy (kcal/mol) |
| --- | --- |
| CN(C)c1cc([N+](=O)[O-])on1 | 126.7 |
| CC(=O)NCOc1nnco1 | 29.6 |
| N#CCN[C@H](C(N)=O)C(=O)O | 0.0 |
| NC(=O)[C@H](CO)c1nnco1 | 21.9 |

C9H14N2O2 (±0.2 kcal/mol)

| isomer | relative enthalpy (kcal/mol) |
| --- | --- |
| C=C[C@H](CC(C)=O)N/C=C/C(N)=O | 3.7 |
| C=C[C@H](CC(C)=O)N/C=C\C(N)=O | 0.0 |

C17H21FN2O4 (±0.3 kcal/mol)

| isomer | relative enthalpy (kcal/mol) |
| --- | --- |
| C[C@H](F)OC(=O)[C@@]1(C#Cc2cccc(CCO)c2)CNCN[C@@H]1O | 0.2 |
| C[C@H](F)OC(=O)[C@]1(C#Cc2cccc(CCO)c2)CNCN[C@@H]1O | 0.6 |
| C[C@H](F)OC(=O)[C@@]1(C#Cc2cccc(CCO)c2)CNCN[C@H]1O | 0.0 |
| C[C@H](F)OC(=O)[C@]1(C#Cc2cccc(CCO)c2)CNCN[C@H]1O | 0.7 |